Reaction energies, calculated (isolated molecules, 298.15 K, from a machine-learned potential, ±0.02 eV):

reaction,type,reaction enthalpy (eV),ΔG (eV)
COCSCC(N)=O + OO ⇌ COCS(=O)CC(N)=O + O,oxidation of the sulfur atom with hydrogen peroxide,-2.174,-2.121
O=C(CO)C1CO1 + ClCl ⇌ O=C(CO)C1(Cl)CO1 + Cl,chlorination of a saturated carbon,-1.188,-1.158
FC(F)C1C=CCC1 + O ⇌ OC1CCC(C(F)F)C1,addition of water to the C=C bond,-0.427,0.072
CNC1CCC(OC)C1 + ClCl ⇌ CNC1CC(OC)CC1Cl + Cl,chlorination of a saturated carbon,-1.389,-1.370
CCCCC(C)O + ClCl ⇌ CC(O)CCC(C)Cl + Cl,chlorination of a saturated carbon,-1.385,-1.347
N#CC(=O)C1CC1 + ClCl ⇌ N#CC(=O)C1CC1Cl + Cl,chlorination of a saturated carbon,-1.126,-1.104